# Computed bonds broken and formed (isolated molecules, 298.15 K, bond dissociation enthalpies in kJ/mol, machine-learned potential, ±2 kJ/mol)

CC(NC(=O)c1ccccc1)C(=O)O + [H][H] (hydrogen) -> CC(NC=O)C(=O)O + c1ccccc1 (benzene); broken C-C in CC(NC(=O)c1ccccc1)C(=O)O 427, H-H in [H][H] (hydrogen) 435; formed C-H in CC(NC=O)C(=O)O 397, C-H in c1ccccc1 (benzene) 471; ΔH 862 - 868 = -6 kJ/mol